# Conformers (computed, isolated molecules, atoms numbered as in the SMILES, hydrogens last, ±0.1 kcal/mol)

## C=C/C(C)=N\C

conformer,shape,energy above the lowest (kcal/mol)
1,C1-C2-C3-C4 0°,0.00
2,C1-C2-C3-C4 130°,2.30

15
C=C/C(C)=N\C conformer 1, 0.00 kcal/mol
C -1.7244 -0.0598 1.2984
C -0.9703 0.2448 0.2363
C 0.4255 -0.1954 0.0647
C 1.0447 -1.0278 1.1504
N 1.1520 0.0831 -0.9526
C 0.5926 0.8881 -2.0302
H -1.3473 -0.6595 2.1141
H -2.7442 0.2883 1.3726
H -1.4013 0.8481 -0.5503
H 0.4822 -1.9489 1.3053
H 1.0572 -0.4868 2.0970
H 2.0623 -1.2733 0.8646
H 0.2712 1.8719 -1.6823
H -0.2598 0.3960 -2.5027
H 1.3596 1.0314 -2.7853

15
C=C/C(C)=N\C conformer 2, 2.30 kcal/mol
C 1.6608 -0.5430 0.8837
C 0.3325 -0.6640 0.8966
C -0.5718 -0.2464 -0.2054
C -1.5636 -1.2940 -0.6268
N -0.5972 0.8807 -0.8030
C 0.2957 1.9569 -0.4164
H 2.1778 -0.0852 0.0522
H 2.2627 -0.9191 1.6983
H -0.1447 -1.1703 1.7290
H -2.1866 -0.9057 -1.4266
H -1.0481 -2.1934 -0.9650
H -2.1928 -1.5820 0.2171
H 0.7287 1.8506 0.5795
H 1.1077 2.0249 -1.1415
H -0.2609 2.8900 -0.4718

## N#Cc1ccc(/C=N/OC(=O)CCO)cc1

conformer,shape,energy above the lowest (kcal/mol)
1,C5-C6-C7-N8 -180°; C7-N8-O9-C10 179°; N8-O9-C10-O11 -2°; O9-C10-C12-C13 174°; C10-C12-C13-O14 63°; hydrogen bond O14-H···O11 2.18 Å,0.00
2,C5-C6-C7-N8 -1°; C7-N8-O9-C10 -175°; N8-O9-C10-O11 3°; O9-C10-C12-C13 -144°; C10-C12-C13-O14 70°,2.29
3,C5-C6-C7-N8 1°; C7-N8-O9-C10 -179°; N8-O9-C10-O11 0°; O9-C10-C12-C13 179°; C10-C12-C13-O14 180°,2.46
4,C5-C6-C7-N8 0°; C7-N8-O9-C10 -180°; N8-O9-C10-O11 180°; O9-C10-C12-C13 -180°; C10-C12-C13-O14 -180°,2.77